# Acidities of CC(CS)Cc1ccccc1 (calculated, gas phase, 298.15 K, ±0.5 kcal/mol)

{"ion_formed": "CC(C[S-])Cc1ccccc1", "atom": "S", "deprotonation_enthalpy_kcal_per_mol": 349.1}